## Geometry and vibrations (calculated, gas phase, Å, at the energy minimum)

### CN(C)COC(=N)CC(=O)O, C6H12N2O3

23
CN(C)COC(=N)CC(=O)O
H -0.26 2.67 0.55
O 0.70 -2.87 -2.92
H -0.85 -2.66 -4.55
C -1.06 1.05 2.58
H 1.85 0.44 1.05
H -1.08 0.09 3.10
H -1.47 -1.11 -1.55
C -0.17 -2.05 -2.93
C 0.82 0.23 1.33
C 0.39 2.58 1.42
H 1.61 -2.36 -1.14
H 0.13 3.37 2.12
H -0.42 -0.02 -2.39
N 1.46 -1.67 -0.40
O -1.08 -1.96 -3.92
H 1.42 2.74 1.10
H -1.80 1.02 1.77
C -0.45 -0.99 -1.89
O 0.05 0.04 0.11
C 0.47 -0.95 -0.69
N 0.29 1.30 2.09
H -1.33 1.83 3.28
H 0.78 -0.70 1.90

Harmonic vibrations (cm^-1): 20, 33, 65, 77, 97, 186, 187, 237, 243, 290, 331, 384, 410, 448, 468, 553, 593, 620, 670, 735, 863, 878, 923, 952, 980, 990, 1044, 1077, 1110, 1124, 1131, 1157, 1195, 1234, 1239, 1295, 1355, 1360, 1373, 1412, 1444, 1446, 1459, 1474, 1489, 1502, 1509, 1514, 1530, 1714, 1822, 2989, 2992, 3067, 3078, 3082, 3083, 3105, 3123, 3126, 3140, 3520, 3767
Zero-point energy: 120.5 kcal/mol
Entropy at 298.15 K (vibrations below 60 cm^-1 counted as 60): 462.5 J/(mol K)
Rotational constants (GHz): 2.781, 0.439, 0.412

### N[C@@H]1CCCCC[C@@H]1C(=O)NC1CCCCCC1, C15H28N2O

46
N[C@@H]1CCCCC[C@@H]1C(=O)NC1CCCCCC1
H -2.48 2.96 3.71
C -0.28 0.20 1.69
C -0.02 -1.44 -2.44
H 2.07 0.74 -2.34
H -0.76 2.35 5.20
H -0.81 -1.72 -1.75
H -1.81 1.03 0.45
O 0.00 -2.00 0.76
C 2.31 -0.32 -2.32
N 0.81 -0.27 -0.44
H -0.70 -1.68 4.42
H 1.78 1.03 -4.60
C 0.20 -0.42 -4.77
H -0.32 0.23 -5.47
H 0.22 -2.34 -3.02
C 0.05 -0.33 3.09
H -0.36 0.64 -2.96
H -0.95 -2.07 2.86
H -2.26 -0.48 1.21
H -1.08 2.80 2.69
H 1.04 -0.80 3.00
H -3.01 0.50 3.14
C -1.05 1.58 4.48
C -1.78 2.23 3.31
C -0.49 -0.35 -3.41
H 3.61 -0.56 -4.01
N -0.96 -1.30 3.52
H 0.62 0.35 5.03
C 1.20 -1.07 -1.59
H 0.28 1.13 1.56
H 2.44 -1.85 -3.85
C -2.56 1.23 2.46
H -1.56 -0.47 -3.57
C 0.21 0.79 4.11
C 1.68 -0.04 -4.78
C -1.77 0.47 1.40
H 0.97 1.48 3.74
H 0.91 0.73 -0.49
H -3.38 1.74 1.96
C 2.56 -0.77 -3.76
C 0.19 -0.79 0.65
H 3.22 -0.41 -1.73
H -1.75 0.92 4.99
H 0.09 -1.44 -5.15
H 2.07 -0.22 -5.78
H 1.60 -2.00 -1.18

Harmonic vibrations (cm^-1): 14, 31, 47, 63, 93, 133, 136, 174, 182, 193, 216, 243, 262, 275, 298, 303, 321, 339, 378, 397, 405, 407, 426, 450, 494, 508, 555, 577, 663, 724, 733, 752, 763, 809, 813, 842, 859, 860, 868, 885, 900, 918, 949, 966, 973, 980, 990, 1016, 1028, 1032, 1047, 1055, 1074, 1092, 1101, 1109, 1125, 1138, 1164, 1166, 1186, 1210, 1218, 1223, 1230, 1235, 1245, 1258, 1286, 1294, 1307, 1308, 1318, 1331, 1352, 1360, 1369, 1376, 1376, 1383, 1387, 1393, 1397, 1398, 1402, 1407, 1412, 1414, 1420, 1444, 1481, 1486, 1487, 1492, 1492, 1493, 1494, 1498, 1507, 1508, 1510, 1540, 1649, 1723, 2947, 3003, 3008, 3011, 3012, 3013, 3017, 3018, 3025, 3029, 3030, 3036, 3039, 3050, 3061, 3063, 3065, 3069, 3071, 3077, 3077, 3080, 3082, 3092, 3097, 3480, 3566, 3641
Zero-point energy: 266.4 kcal/mol
Entropy at 298.15 K (vibrations below 60 cm^-1 counted as 60): 567.2 J/(mol K)
Rotational constants (GHz): 0.954, 0.176, 0.170

### N[C@@H]1CCCCC[C@H]1C(=O)NC1CCCCCC1, C15H28N2O

46
N[C@@H]1CCCCC[C@H]1C(=O)NC1CCCCCC1
H 5.55 -0.51 0.03
C -4.45 -0.25 -0.16
H 3.29 -0.20 1.43
H 5.67 -1.95 -0.96
H 4.60 -2.40 1.20
H -2.75 0.08 -1.41
H -4.71 -0.77 0.77
C -4.57 1.85 1.33
C 1.76 -0.81 0.03
H -3.08 2.11 2.84
C 4.96 -1.23 -0.55
C 4.28 -0.48 -1.69
H -2.04 1.96 0.37
H 2.45 -1.67 1.84
N -0.65 -0.42 0.00
H -0.46 -0.23 -0.97
H -5.06 -0.70 -0.94
H -2.86 -1.56 -0.79
H -5.84 1.39 -0.32
C 1.98 0.41 -0.89
H 3.56 -2.81 -0.14
H -4.21 1.77 -0.79
H 1.22 1.05 -2.68
H -2.08 -0.90 1.39
C -3.30 1.39 2.05
H 1.58 1.29 -0.38
H 3.93 1.14 -0.33
C 3.45 0.71 -1.21
H -1.17 1.35 1.77
H 1.64 -1.68 -0.63
C -1.97 -0.19 0.57
C 2.89 -1.12 1.00
C -2.99 -0.51 -0.52
H -3.49 0.44 2.56
C -2.07 1.21 1.17
H 1.54 -0.54 -2.65
C 0.43 -0.67 0.79
N 1.17 0.23 -2.10
H -4.55 2.94 1.22
H 3.67 -1.17 -2.27
H 3.45 1.49 -1.96
O 0.35 -0.79 2.00
H 5.06 -0.12 -2.37
C 4.01 -1.96 0.39
C -4.80 1.23 -0.05
H -5.43 1.62 1.97

Harmonic vibrations (cm^-1): 20, 32, 52, 74, 77, 118, 153, 169, 191, 214, 233, 258, 280, 290, 305, 318, 336, 338, 384, 392, 397, 403, 454, 477, 506, 520, 560, 588, 644, 731, 741, 750, 768, 800, 828, 849, 854, 862, 869, 884, 898, 932, 936, 957, 974, 978, 1002, 1029, 1030, 1042, 1043, 1053, 1082, 1088, 1104, 1122, 1134, 1149, 1152, 1164, 1176, 1196, 1214, 1222, 1233, 1234, 1252, 1271, 1275, 1286, 1301, 1310, 1315, 1322, 1338, 1344, 1356, 1370, 1371, 1374, 1389, 1392, 1395, 1396, 1401, 1403, 1405, 1407, 1416, 1419, 1486, 1487, 1490, 1490, 1492, 1493, 1496, 1502, 1509, 1512, 1514, 1577, 1651, 1722, 2996, 3000, 3009, 3010, 3015, 3017, 3020, 3022, 3023, 3028, 3031, 3032, 3041, 3045, 3058, 3063, 3065, 3067, 3069, 3070, 3072, 3075, 3081, 3090, 3110, 3478, 3489, 3565
Zero-point energy: 266.5 kcal/mol
Entropy at 298.15 K (vibrations below 60 cm^-1 counted as 60): 562.9 J/(mol K)
Rotational constants (GHz): 1.035, 0.175, 0.166

### N[C@@H](CO[C@@H]1CCCN[C@@H](B(O)O)C1)n1cccn1, C11H21BN4O3

40
N[C@@H](CO[C@@H]1CCCN[C@@H](B(O)O)C1)n1cccn1
H 2.19 -1.49 0.57
C -3.51 -1.00 0.25
H -0.99 0.12 0.28
H -4.75 -0.41 -1.38
H 1.37 -0.35 2.65
H 5.36 2.05 0.36
H 6.03 0.82 2.72
H 0.73 1.90 2.43
H -3.61 -0.04 0.76
O 0.55 1.39 -2.94
H 0.81 1.83 0.80
C -0.96 -0.94 0.03
C -3.72 -0.72 -1.24
O 0.18 -1.53 0.66
H -1.33 -2.10 -1.74
N 3.45 1.33 0.74
C 1.37 -0.78 0.56
H 3.65 -0.28 3.55
C 1.55 0.19 1.72
B -0.62 1.29 -2.24
C -1.56 -0.00 -2.29
C 3.89 0.29 2.67
N 0.62 1.29 1.64
C 4.74 1.48 1.03
C 5.08 0.86 2.24
H -3.37 0.91 -2.40
N 2.95 0.60 1.76
H 1.42 -0.22 -0.38
H 0.16 -1.19 -1.79
C -2.17 -1.63 0.62
H -3.58 -1.64 -1.83
H -2.15 -2.68 0.31
N -2.86 0.37 -1.71
H -2.07 -1.62 1.71
O -0.94 2.31 -1.42
H -1.66 -0.37 -3.32
C -0.89 -1.13 -1.49
H -4.31 -1.64 0.60
H 0.72 0.64 -3.50
H -1.78 2.08 -1.00

Harmonic vibrations (cm^-1): 26, 29, 32, 48, 58, 92, 99, 105, 176, 188, 224, 230, 263, 286, 295, 320, 339, 359, 365, 420, 433, 447, 502, 508, 521, 525, 533, 551, 634, 682, 688, 744, 757, 766, 775, 813, 838, 843, 870, 892, 898, 908, 927, 931, 939, 950, 984, 987, 1008, 1016, 1032, 1055, 1062, 1074, 1091, 1108, 1117, 1140, 1155, 1175, 1176, 1192, 1215, 1237, 1258, 1265, 1269, 1270, 1293, 1310, 1314, 1345, 1352, 1365, 1382, 1396, 1400, 1405, 1409, 1421, 1425, 1429, 1438, 1467, 1476, 1479, 1482, 1496, 1499, 1502, 1517, 1549, 1679, 2942, 2986, 3022, 3027, 3033, 3037, 3068, 3076, 3077, 3079, 3086, 3094, 3099, 3252, 3260, 3280, 3490, 3536, 3582, 3709, 3890
Zero-point energy: 216.1 kcal/mol
Entropy at 298.15 K (vibrations below 60 cm^-1 counted as 60): 579.2 J/(mol K)
Rotational constants (GHz): 0.691, 0.211, 0.182

### N[C@@H](CO[C@@H]1CCCN[C@H](B(O)O)C1)n1cccn1, C11H21BN4O3

40
N[C@@H](CO[C@@H]1CCCN[C@H](B(O)O)C1)n1cccn1
C -2.68 -1.55 2.04
N 1.69 -2.59 1.15
H -0.03 -1.69 -1.12
H -1.33 0.11 -2.56
C -1.46 -1.53 2.69
H -3.00 -1.85 -0.15
H 1.34 -3.54 1.24
C -0.42 1.70 0.60
H -0.93 0.74 0.64
C -2.35 -1.77 0.70
H -1.21 -1.41 3.73
H 2.50 -0.23 2.18
C 1.47 -0.27 1.81
H -3.65 -1.44 2.48
H 0.85 0.40 2.41
H 2.42 1.53 -1.45
N -0.83 0.66 -1.87
H 1.71 2.09 0.76
H -2.11 2.91 0.11
O 1.42 0.07 0.45
O 2.43 -0.83 -2.96
H -1.20 2.65 -2.54
H 2.77 -1.72 -2.91
C 0.59 0.73 -2.24
H 1.08 -1.98 3.03
H 1.12 2.70 -1.52
O 0.69 -1.84 -1.75
H 0.72 1.17 -3.25
H -0.61 3.54 -0.50
B 1.24 -0.72 -2.28
H 1.61 -2.32 0.18
H -2.55 1.79 -1.81
C 1.04 1.43 0.18
N -0.51 -1.73 1.76
C -1.17 2.62 -0.36
C -1.48 1.96 -1.73
N -1.03 -1.87 0.53
H -0.44 2.14 1.59
C 1.34 1.66 -1.29
C 0.96 -1.69 1.98

Harmonic vibrations (cm^-1): 34, 48, 66, 87, 97, 105, 129, 149, 165, 185, 195, 239, 252, 282, 303, 325, 351, 356, 372, 416, 444, 446, 472, 518, 554, 597, 614, 635, 638, 676, 683, 727, 761, 765, 785, 840, 842, 846, 867, 883, 894, 897, 924, 935, 938, 949, 985, 988, 1029, 1037, 1041, 1056, 1070, 1079, 1095, 1107, 1113, 1123, 1164, 1189, 1192, 1218, 1222, 1233, 1253, 1260, 1273, 1286, 1295, 1309, 1310, 1326, 1350, 1370, 1383, 1390, 1395, 1400, 1412, 1426, 1429, 1432, 1438, 1443, 1470, 1479, 1483, 1495, 1501, 1506, 1522, 1552, 1678, 2917, 2951, 2975, 3018, 3036, 3044, 3052, 3064, 3065, 3073, 3086, 3094, 3113, 3251, 3257, 3280, 3497, 3539, 3545, 3593, 3856
Zero-point energy: 216.4 kcal/mol
Entropy at 298.15 K (vibrations below 60 cm^-1 counted as 60): 561.6 J/(mol K)
Rotational constants (GHz): 0.506, 0.355, 0.295

### N[C@@H](CO[C@H]1CCCN[C@H](B(O)O)C1)n1cccn1, C11H21BN4O3

40
N[C@@H](CO[C@H]1CCCN[C@H](B(O)O)C1)n1cccn1
N 1.55 -1.39 3.11
N -0.24 0.21 2.70
H 1.02 -1.76 3.88
H -0.97 -1.60 1.89
H -0.39 -2.16 -3.51
O -1.39 2.86 -0.85
C 1.83 -1.30 -1.66
H 1.25 1.49 -2.18
C 1.81 -0.04 -0.80
H -3.25 2.40 -2.53
C 1.90 0.41 1.54
C 0.55 -2.12 -1.57
H -3.32 -0.19 1.81
H 2.67 -1.90 -1.32
C -0.56 -1.70 -2.54
C -0.58 0.57 -1.55
H -1.51 -2.09 -2.15
C -1.99 1.40 2.65
O -2.64 1.66 -2.52
C 1.21 -0.03 2.82
H 1.41 -1.97 2.29
H -1.40 -0.03 -3.31
H 0.18 -2.08 -0.55
H 2.98 0.37 1.68
H 1.53 0.62 3.64
H -2.61 2.27 2.80
H -2.07 3.54 -0.89
H 2.82 0.38 -0.78
N -0.60 -0.26 -2.75
H 0.78 -3.17 -1.77
C -1.19 -0.59 2.19
H 2.03 -1.01 -2.70
C 0.85 1.05 -1.26
H 0.82 1.84 -0.51
O 1.49 -0.47 0.53
N -0.70 1.44 2.98
H 1.60 1.44 1.33
C -2.36 0.14 2.15
H -0.93 0.00 -0.67
B -1.59 1.78 -1.65

Harmonic vibrations (cm^-1): 16, 22, 39, 47, 64, 73, 108, 131, 147, 190, 207, 224, 245, 253, 282, 337, 355, 361, 383, 415, 428, 434, 458, 472, 485, 544, 566, 606, 631, 639, 666, 677, 725, 749, 756, 798, 828, 842, 860, 874, 890, 901, 922, 930, 940, 948, 955, 978, 982, 1019, 1031, 1048, 1063, 1070, 1089, 1107, 1109, 1127, 1155, 1180, 1194, 1206, 1210, 1228, 1238, 1252, 1260, 1275, 1298, 1304, 1327, 1336, 1362, 1370, 1382, 1384, 1386, 1392, 1405, 1407, 1418, 1426, 1434, 1442, 1468, 1479, 1491, 1502, 1517, 1520, 1526, 1546, 1656, 2931, 2947, 2985, 3014, 3040, 3043, 3046, 3053, 3076, 3091, 3094, 3096, 3099, 3250, 3264, 3281, 3526, 3553, 3621, 3870, 3874
Zero-point energy: 215.5 kcal/mol
Entropy at 298.15 K (vibrations below 60 cm^-1 counted as 60): 581.4 J/(mol K)
Rotational constants (GHz): 0.466, 0.334, 0.244